Conformers (calculated, isolated molecules, atoms numbered as in the SMILES, hydrogens last, ±0.004 eV)

NS(=O)(=O)c1ccc(CB(O)O)c(C(=O)c2cocn2)c1

| conformer | shape | energy above the lowest (eV) |
| --- | --- | --- |
| 1 | H22-N1-S2-O3 129°; N1-S2-C5-C6 88°; C7-C8-C9-B10 -86°; C8-C9-B10-O11 106°; C9-B10-O11-H28 -179°; hydrogen bond O12-H···O15 1.84 Å | 0.000 |
| 2 | H22-N1-S2-O3 -180°; N1-S2-C5-C6 -98°; C7-C8-C9-B10 -104°; C8-C9-B10-O11 22°; C9-B10-O11-H28 -7° | 0.094 |
| 3 | H22-N1-S2-O3 -48°; N1-S2-C5-C6 -88°; C7-C8-C9-B10 -103°; C8-C9-B10-O11 170°; C9-B10-O11-H28 0° | 0.231 |
| 4 | H22-N1-S2-O3 -49°; N1-S2-C5-C6 -92°; C7-C8-C9-B10 -102°; C8-C9-B10-O11 -91°; C9-B10-O11-H28 173° | 0.382 |
| 5 | H22-N1-S2-O3 -5°; N1-S2-C5-C6 -94°; C7-C8-C9-B10 -101°; C8-C9-B10-O11 -89°; C9-B10-O11-H28 174° | 0.389 |

C(=N/[C@H]1COCc2ocnc21)/[C@H]1CCCS1

| conformer | shape | energy above the lowest (eV) |
| --- | --- | --- |
| 1 | C1-N2-C3-C4 162°; N2-C1-C12-C13 129° | 0.000 |
| 2 | C1-N2-C3-C4 158°; N2-C1-C12-C13 127° | 0.033 |

C(=N/[C@H]1COCc2ocnc21)/[C@@H]1CCCS1

| conformer | shape | energy above the lowest (eV) |
| --- | --- | --- |
| 1 | C1-N2-C3-C4 164°; N2-C1-C12-C13 -118° | 0.000 |
| 2 | C1-N2-C3-C4 159°; N2-C1-C12-C13 -95° | 0.040 |
| 3 | C1-N2-C3-C4 157°; N2-C1-C12-C13 -103° | 0.072 |
| 4 | C1-N2-C3-C4 92°; N2-C1-C12-C13 -126° | 0.090 |
| 5 | C1-N2-C3-C4 -78°; N2-C1-C12-C13 -126° | 0.098 |

C[C@H](c1ccccc1)[C@H]1CCCCO1

| conformer | shape | energy above the lowest (eV) |
| --- | --- | --- |
| 1 | C1-C2-C3-C4 -60°; C1-C2-C9-C10 -177°; C2 on C9 equatorial | 0.000 |
| 2 | C1-C2-C3-C4 -57°; C1-C2-C9-C10 -69°; C2 on C9 equatorial | 0.054 |
| 3 | C1-C2-C3-C4 -26°; C1-C2-C9-C10 75°; C2 on C9 equatorial | 0.057 |
| 4 | C1-C2-C3-C4 -60°; C1-C2-C9-C10 180° | 0.230 |
| 5 | C1-C2-C3-C4 -62°; C1-C2-C9-C10 -175° | 0.252 |

C[C@H](c1ccccc1)[C@@H]1CCCCO1

| conformer | shape | energy above the lowest (eV) |
| --- | --- | --- |
| 1 | C1-C2-C3-C4 119°; C1-C2-C9-C10 -180°; C2 on C9 equatorial | 0.000 |
| 2 | C1-C2-C3-C4 -27°; C1-C2-C9-C10 62°; C2 on C9 equatorial | 0.026 |
| 3 | C1-C2-C3-C4 -33°; C1-C2-C9-C10 60°; C2 on C9 equatorial | 0.027 |
| 4 | C1-C2-C3-C4 -53°; C1-C2-C9-C10 -178° | 0.226 |
| 5 | C1-C2-C3-C4 -57°; C1-C2-C9-C10 180° | 0.255 |

O=C(OCS)c1cccc(S)c1

| conformer | shape | energy above the lowest (eV) |
| --- | --- | --- |
| 1 | O1-C2-O3-C4 -1°; C2-O3-C4-S5 -78°; O3-C4-S5-H15 79°; O1-C2-C6-C7 178°; C9-C10-S11-H19 180° | 0.000 |
| 2 | O1-C2-O3-C4 -2°; C2-O3-C4-S5 -78°; O3-C4-S5-H15 80°; O1-C2-C6-C7 -2°; C9-C10-S11-H19 179° | 0.005 |
| 3 | O1-C2-O3-C4 1°; C2-O3-C4-S5 78°; O3-C4-S5-H15 -79°; O1-C2-C6-C7 -177°; C9-C10-S11-H19 5° | 0.010 |
| 4 | O1-C2-O3-C4 0°; C2-O3-C4-S5 -178°; O3-C4-S5-H15 -75°; O1-C2-C6-C7 178°; C9-C10-S11-H19 1° | 0.102 |